## Calculated electron affinities of radicals (gas phase, 298.15 K, ±0.02 eV)

radical: anion | electron affinity (eV)
O=CC1CCCC(C2CC2)[N]1: O=CC1CCCC(C2CC2)[N-]1 | 1.490
O=CC1CCCC(c2ccccc2)[N]1: O=CC1CCCC(c2ccccc2)[N-]1 | 1.654
O=CC1CCCC(CO)[N]1: O=CC1CCCC(CO)[N-]1 | 1.789
O=CC1CCCC(C=O)[N]1: O=CC1CCCC(C=O)[N-]1 | 1.875
O=CC1CCCC(C(F)(F)F)[N]1: O=CC1CCCC(C(F)(F)F)[N-]1 | 1.889
[O]CC1CCCC(C=O)N1: O=CC1CCCC(C[O-])N1 | 2.299
[O]CC1CCCC([N+](=O)[O-])N1: O=[N+]([O-])C1CCCC(C[O-])N1 | 2.373
[O]C(=O)C1CCCC(F)N1: O=C([O-])C1CCCC(F)N1 | 3.751
[O]C(=O)C1CCCC([N+](=O)[O-])N1: O=C([O-])C1CCCC([N+](=O)[O-])N1 | 3.930